## Conformers (calculated, isolated molecules, atoms numbered as in the SMILES, hydrogens last, from a machine-learned potential, ±0.1 kcal/mol)

### C[Si](C)(C)[C@H](F)C[SiH3]

| conformer | shape | ΔE (kcal/mol) |
| --- | --- | --- |
| 1 | C1-Si2-C5-F6 -56°; Si2-C5-C7-Si8 170° | 0.00 |
| 2 | C1-Si2-C5-F6 -40°; Si2-C5-C7-Si8 -66° | 0.31 |
| 3 | C1-Si2-C5-F6 44°; Si2-C5-C7-Si8 62° | 1.58 |

### C[Si](C)(C)[C@H](F)Cc1ccc(F)cc1

| conformer | shape | ΔE (kcal/mol) |
| --- | --- | --- |
| 1 | C1-Si2-C5-F6 -66°; Si2-C5-C7-C8 52°; C5-C7-C8-C9 68° | 0.00 |
| 2 | C1-Si2-C5-F6 -44°; Si2-C5-C7-C8 -63°; C5-C7-C8-C9 113° | 0.19 |
| 3 | C1-Si2-C5-F6 70°; Si2-C5-C7-C8 -173°; C5-C7-C8-C9 -78° | 0.73 |

### C[Si](C)(C)C[C@H](F)OC(F)(F)F

| conformer | shape | ΔE (kcal/mol) |
| --- | --- | --- |
| 1 | C1-Si2-C5-C6 168°; Si2-C5-C6-F7 -176°; C5-C6-O8-C9 -153°; C6-O8-C9-F10 67° | 0.00 |
| 2 | C1-Si2-C5-C6 -162°; Si2-C5-C6-F7 -55°; C5-C6-O8-C9 -154°; C6-O8-C9-F10 65° | 0.33 |
| 3 | C1-Si2-C5-C6 60°; Si2-C5-C6-F7 58°; C5-C6-O8-C9 -153°; C6-O8-C9-F10 -56° | 0.69 |
| 4 | C1-Si2-C5-C6 -161°; Si2-C5-C6-F7 -58°; C5-C6-O8-C9 43°; C6-O8-C9-F10 -78° | 2.57 |

### C[Si](C)(C)C[C@H](F)c1ccc([N+](=O)[O-])cc1

| conformer | shape | ΔE (kcal/mol) |
| --- | --- | --- |
| 1 | C1-Si2-C5-C6 166°; Si2-C5-C6-F7 -179°; C5-C6-C8-C9 -113°; C10-C11-N12-O13 -178° | 0.00 |
| 2 | C1-Si2-C5-C6 80°; Si2-C5-C6-F7 -52°; C5-C6-C8-C9 86°; C10-C11-N12-O13 -178° | 0.55 |
| 3 | C1-Si2-C5-C6 -49°; Si2-C5-C6-F7 64°; C5-C6-C8-C9 -66°; C10-C11-N12-O13 179° | 0.64 |

### Cc1ccc([C@H](F)CC(C)C)cc1

| conformer | shape | ΔE (kcal/mol) |
| --- | --- | --- |
| 1 | C4-C5-C6-F7 -161°; C5-C6-C8-C9 179°; C6-C8-C9-C10 -176° | 0.00 |
| 2 | C4-C5-C6-F7 -139°; C5-C6-C8-C9 -64°; C6-C8-C9-C10 -63° | 0.05 |
| 3 | C4-C5-C6-F7 -168°; C5-C6-C8-C9 50°; C6-C8-C9-C10 -172° | 0.81 |
| 4 | C4-C5-C6-F7 -155°; C5-C6-C8-C9 -167°; C6-C8-C9-C10 172° | 1.00 |
| 5 | C4-C5-C6-F7 -132°; C5-C6-C8-C9 -65°; C6-C8-C9-C10 87° | 1.13 |

### Cc1ccc([C@H](F)CCC#N)cc1

| conformer | shape | ΔE (kcal/mol) |
| --- | --- | --- |
| 1 | C4-C5-C6-F7 -138°; C5-C6-C8-C9 -60°; C6-C8-C9-C10 -58° | 0.00 |
| 2 | C4-C5-C6-F7 36°; C5-C6-C8-C9 -179°; C6-C8-C9-C10 65° | 0.03 |
| 3 | C4-C5-C6-F7 -170°; C5-C6-C8-C9 59°; C6-C8-C9-C10 179° | 0.44 |
| 4 | C4-C5-C6-F7 -171°; C5-C6-C8-C9 58°; C6-C8-C9-C10 180° | 0.46 |
| 5 | C4-C5-C6-F7 38°; C5-C6-C8-C9 179°; C6-C8-C9-C10 180° | 0.69 |